Heats of reaction, computed (gas phase, 298.15 K, from a machine-learned potential, ±4 kJ/mol):

reaction                                                                                       type                                             reaction enthalpy (kJ/mol)  ΔG (kJ/mol)
COC(=O)C1=CC(c2ccc(Cl)cc2)C1 + ClCl ⇌ COC(=O)C1=CC(c2ccc(Cl)cc2Cl)C1 + Cl                      chlorination of the aromatic ring                -121.7                      -118.4
COC(=O)C1=CC(c2ccc(Cl)cc2)C1 + O ⇌ CO + O=C(O)C1=CC(c2ccc(Cl)cc2)C1                            hydrolysis of the C(=O)-O bond                   20.9                        15.3
COC(=O)C1=CC(c2ccc(Cl)cc2)C1 + O[N+](=O)[O-] ⇌ COC(=O)C1=CC(c2ccc(Cl)c([N+](=O)[O-])c2)C1 + O  nitration of the aromatic ring with nitric acid  -97.9                       -91.2
COC(=O)C1=CC(c2ccc(Cl)cc2)C1 + ClCl ⇌ COC(=O)C1=CC(c2ccc(Cl)c(Cl)c2)C1 + Cl                    chlorination of the aromatic ring                -114.2                      -110.8
COC(=O)C1=CC(c2ccc(Cl)cc2)C1 + C ⇌ CC1=CC(c2ccc(Cl)cc2)C1 + COC=O                              exchange of groups with methane                  30.4                        19.9
COC(=O)C1=CC(c2ccc(Cl)cc2)C1 + ClCl ⇌ COC(=O)C1=CC(Cl)(c2ccc(Cl)cc2)C1 + Cl                    chlorination of a saturated carbon               -123.0                      -120.3
COC(=O)C1=CC(c2ccc(Cl)cc2)C1 + O ⇌ COC(=O)C1(O)CC(c2ccc(Cl)cc2)C1                              addition of water to the C=C bond                -63.5                       -13.9
COC(=O)C1=CC(c2ccc(Cl)cc2)C1 + O[N+](=O)[O-] ⇌ COC(=O)C1=CC(c2ccc(Cl)cc2[N+](=O)[O-])C1 + O    nitration of the aromatic ring with nitric acid  -112.1                      -104.7
C=Cc1cccc(NNP(C)C)c1 + O ⇌ CP(C)NNc1cccc(CCO)c1                                                addition of water to the C=C bond                -22.1                       26.0
C=Cc1cccc(NNP(C)C)c1 + ClCl ⇌ C=Cc1cc(NNP(C)C)ccc1Cl + Cl                                      chlorination of the aromatic ring                -106.1                      -103.6
C=Cc1cccc(NNP(C)C)c1 + O ⇌ CC(O)c1cccc(NNP(C)C)c1                                              addition of water to the C=C bond                -42.3                       5.4
C=Cc1cccc(NNP(C)C)c1 + C=CC=C ⇌ CP(C)NNc1cccc(C2CC=CCC2)c1                                     Diels-Alder reaction with 1,3-butadiene          -143.4                      -80.8
C=Cc1cccc(NNP(C)C)c1 + Cl ⇌ CC(Cl)c1cccc(NNP(C)C)c1                                            addition of hydrogen chloride to the C=C bond    -50.2                       -3.4
C=Cc1cccc(NNP(C)C)c1 + O[N+](=O)[O-] ⇌ C=Cc1cccc(NNP(C)C)c1[N+](=O)[O-] + O                    nitration of the aromatic ring with nitric acid  -115.9                      -106.0
C=Cc1cccc(NNP(C)C)c1 + Br ⇌ CP(C)NNc1cccc(CCBr)c1                                              addition of hydrogen bromide to the C=C bond     -63.8                       -18.6
C=Cc1cccc(NNP(C)C)c1 + O[N+](=O)[O-] ⇌ C=Cc1cc(NNP(C)C)cc([N+](=O)[O-])c1 + O                  nitration of the aromatic ring with nitric acid  -116.8                      -111.3
C=Cc1cc(OC(C)=O)no1 + BrBr ⇌ CC(=O)Oc1cc(C(Br)CBr)on1                                          addition of bromine to the C=C bond              -99.0                       -50.6
C=Cc1cc(OC(C)=O)no1 + O ⇌ CC(=O)Oc1cc(C(C)O)on1                                                addition of water to the C=C bond                -35.6                       10.9
C=Cc1cc(OC(C)=O)no1 + C ⇌ C=Cc1cc(OC=O)no1 + CC                                                exchange of groups with methane                  45.2                        44.1
C=Cc1cc(OC(C)=O)no1 + [H][H] ⇌ CCc1cc(OC(C)=O)no1                                              hydrogenation of the C=C bond                    -121.2                      -86.3
C=Cc1cc(OC(C)=O)no1 + ClCl ⇌ C=Cc1onc(OC(C)=O)c1Cl + Cl                                        chlorination of the aromatic ring                -102.4                      -100.6
C=Cc1cc(OC(C)=O)no1 + C=CC=C ⇌ CC(=O)Oc1cc(C2CC=CCC2)on1                                       Diels-Alder reaction with 1,3-butadiene          -159.8                      -98.2
C=Cc1cc(OC(C)=O)no1 + Br ⇌ CC(=O)Oc1cc(CCBr)on1                                                addition of hydrogen bromide to the C=C bond     -59.9                       -16.6
C=Cc1cc(OC(C)=O)no1 + ClCl ⇌ C=Cc1cc(OC(=O)CCl)no1 + Cl                                        chlorination of a saturated carbon               -92.6                       -89.1
NC(=O)N1CC(c2ccccc2)CC1=O + O ⇌ N + O=C(O)N1CC(c2ccccc2)CC1=O                                  hydrolysis of the C(=O)-N bond                   12.3                        14.5
NC(=O)N1CC(c2ccccc2)CC1=O + O[N+](=O)[O-] ⇌ NC(=O)N1CC(c2ccc([N+](=O)[O-])cc2)CC1=O + O        nitration of the aromatic ring with nitric acid  -124.8                      -117.9
NC(=O)N1CC(c2ccccc2)CC1=O + O[N+](=O)[O-] ⇌ NC(=O)N1CC(c2ccccc2[N+](=O)[O-])CC1=O + O          nitration of the aromatic ring with nitric acid  -115.4                      -106.5
NC(=O)N1CC(c2ccccc2)CC1=O + ClCl ⇌ NC(=O)N1CC(c2ccccc2)C(Cl)C1=O + Cl                          chlorination of a saturated carbon               -110.6                      -107.1
NC(=O)N1CC(c2ccccc2)CC1=O + ClCl ⇌ NC(=O)N1CC(Cl)(c2ccccc2)CC1=O + Cl                          chlorination of a saturated carbon               -122.4                      -118.9
NC(=O)N1CC(c2ccccc2)CC1=O + ClCl ⇌ NC(=O)N1CC(c2ccc(Cl)cc2)CC1=O + Cl                          chlorination of the aromatic ring                -121.5                      -118.7
NC(=O)N1CC(c2ccccc2)CC1=O + ClCl ⇌ NC(=O)N1CC(c2ccccc2Cl)CC1=O + Cl                            chlorination of the aromatic ring                -122.8                      -118.1